Conformers, computed (gas phase, atoms numbered as in the SMILES, hydrogens last, ±0.1 kcal/mol)

**C=C[C@@H](O/C=C\CO)c1cccs1**

| conformer | shape | ΔE (kcal/mol) |
| --- | --- | --- |
| 1 | C1-C2-C3-O4 123°; C2-C3-O4-C5 -171°; C3-O4-C5-C6 -140°; C5-C6-C7-O8 114°; C6-C7-O8-H22 -60° | 0.00 |
| 2 | C1-C2-C3-O4 -1°; C2-C3-O4-C5 -166°; C3-O4-C5-C6 -149°; C5-C6-C7-O8 120°; C6-C7-O8-H22 -57° | 0.79 |
| 3 | C1-C2-C3-O4 123°; C2-C3-O4-C5 -174°; C3-O4-C5-C6 178°; C5-C6-C7-O8 116°; C6-C7-O8-H22 -56° | 0.86 |
| 4 | C1-C2-C3-O4 123°; C2-C3-O4-C5 -173°; C3-O4-C5-C6 174°; C5-C6-C7-O8 -120°; C6-C7-O8-H22 57° | 0.95 |
| 5 | C1-C2-C3-O4 -145°; C2-C3-O4-C5 63°; C3-O4-C5-C6 120°; C5-C6-C7-O8 -112°; C6-C7-O8-H22 61° | 1.62 |

**C=C[C@@H](O/C=C/COC)B(O)O**

| conformer | shape | ΔE (kcal/mol) |
| --- | --- | --- |
| 1 | C1-C2-C3-O4 137°; C2-C3-O4-C5 -169°; C3-O4-C5-C6 -1°; C5-C6-C7-O8 -116°; C6-C7-O8-C9 -176° | 0.00 |
| 2 | C1-C2-C3-O4 136°; C2-C3-O4-C5 -170°; C3-O4-C5-C6 0°; C5-C6-C7-O8 114°; C6-C7-O8-C9 176° | 0.00 |
| 3 | C1-C2-C3-O4 133°; C2-C3-O4-C5 -160°; C3-O4-C5-C6 -163°; C5-C6-C7-O8 -117°; C6-C7-O8-C9 -176° | 2.03 |

**C=C[C@@H](O/C=C\COC)B(O)O**

| conformer | shape | ΔE (kcal/mol) |
| --- | --- | --- |
| 1 | C1-C2-C3-O4 125°; C2-C3-O4-C5 -99°; C3-O4-C5-C6 -146°; C5-C6-C7-O8 58°; C6-C7-O8-C9 69°; hydrogen bond O12-H···O8 1.90 Å | 0.00 |
| 2 | C1-C2-C3-O4 128°; C2-C3-O4-C5 -69°; C3-O4-C5-C6 174°; C5-C6-C7-O8 107°; C6-C7-O8-C9 -71° | 1.01 |
| 3 | C1-C2-C3-O4 119°; C2-C3-O4-C5 61°; C3-O4-C5-C6 -162°; C5-C6-C7-O8 113°; C6-C7-O8-C9 -72° | 4.46 |
| 4 | C1-C2-C3-O4 133°; C2-C3-O4-C5 -67°; C3-O4-C5-C6 -178°; C5-C6-C7-O8 -175°; C6-C7-O8-C9 -180° | 8.53 |
| 5 | C1-C2-C3-O4 118°; C2-C3-O4-C5 60°; C3-O4-C5-C6 -163°; C5-C6-C7-O8 111°; C6-C7-O8-C9 -71° | 9.79 |